**Computed heats of reaction (gas phase, 298.15 K, ±0.6 kcal/mol)**

{"reaction": "C=CCC#CCC(F)(F)F + hydrogen chloride (Cl) → FC(F)(F)CC#CCCCCl", "type": "addition of hydrogen chloride to the C=C bond", "delta_h_kcal_per_mol": -15.6}
{"reaction": "C=CCC#CCC(F)(F)F + methane (C) → propene (C=CC) + CC#CCC(F)(F)F", "type": "exchange of groups with methane", "delta_h_kcal_per_mol": 1.6}
{"reaction": "C=CCC#CCC(F)(F)F + chlorine (ClCl) → C=CC(Cl)C#CCC(F)(F)F + hydrogen chloride (Cl)", "type": "chlorination of a saturated carbon", "delta_h_kcal_per_mol": -25.8}
{"reaction": "C=CCC#CCC(F)(F)F + hydrogen bromide (Br) → FC(F)(F)CC#CCCCBr", "type": "addition of hydrogen bromide to the C=C bond", "delta_h_kcal_per_mol": -18.1}